**Computed bond strengths (isolated molecules, 298.15 K, machine-learned potential, ±1.9 kJ/mol)**

CC1=CC1CN:

bond	radicals formed	bond dissociation enthalpy (kJ/mol)
C-N	[CH2]C1C=C1C + [NH2] (amino radical)	339
C-C	CC1=C[CH]1 + [CH2]N	343
C-H	[CH2]C1=CC1CN + [H] (hydrogen atom)	361
C-H	CC1=CC1[CH]N + [H] (hydrogen atom)	375
C-H	CC1=C[C]1CN + [H] (hydrogen atom)	412
N-H	CC1=CC1C[NH] + [H] (hydrogen atom)	417
C-C	[CH3] (methyl radical) + NCC1[C]=C1	420
C-H	CC1=[C]C1CN + [H] (hydrogen atom)	446

CN(C)C1NC1C=O:

bond	radicals formed	bond dissociation enthalpy (kJ/mol)
C-N	[CH3] (methyl radical) + C[N]C1NC1C=O	325
C-N	C[N]C + O=CC1[CH]N1	371
C-H	CN(C)C1NC1[C]=O + [H] (hydrogen atom)	381
C-C	CN(C)C1[CH]N1 + [CH]=O (formyl radical)	386
C-H	[CH2]N(C)C1NC1C=O + [H] (hydrogen atom)	403
C-H	CN(C)[C]1NC1C=O + [H] (hydrogen atom)	412
N-H	CN(C)C1[N]C1C=O + [H] (hydrogen atom)	415
C-H	CN(C)C1N[C]1C=O + [H] (hydrogen atom)	416

C=CC(C)OS(C)(=O)=O:

bond	radicals formed	bond dissociation enthalpy (kJ/mol)
C-O	C=C[CH]C + CS([O])(=O)=O	309
C-C	C=C[CH]OS(C)(=O)=O + [CH3] (methyl radical)	322
C-S	C=CC(C)O[S](=O)=O + [CH3] (methyl radical)	322
O-S	C=CC(C)[O] + C[S](=O)=O	343
C-H	C=C[C](C)OS(C)(=O)=O + [H] (hydrogen atom)	350
C-C	[CH]=C (vinyl radical) + C[CH]OS(C)(=O)=O	414
C-H	[CH2]C(C=C)OS(C)(=O)=O + [H] (hydrogen atom)	432
C-H	[CH2]S(=O)(=O)OC(C)C=C + [H] (hydrogen atom)	440
C-H	C=[C]C(C)OS(C)(=O)=O + [H] (hydrogen atom)	460
C-H	[CH]=CC(C)OS(C)(=O)=O + [H] (hydrogen atom)	468

O=C1CC(CCO)N1:

bond	radicals formed	bond dissociation enthalpy (kJ/mol)
C-C	[CH2]C1CC(=O)N1 + [CH2]O	366
C-C	O=C1C[CH]N1 + [CH2]CO	380
C-O	[CH2]CC1CC(=O)N1 + [OH] (hydroxyl radical)	398
C-H	O=C1CC(C[CH]O)N1 + [H] (hydrogen atom)	399
C-H	O=C1C[C](CCO)N1 + [H] (hydrogen atom)	404
C-H	O=C1CC([CH]CO)N1 + [H] (hydrogen atom)	423
C-H	O=C1[CH]C(CCO)N1 + [H] (hydrogen atom)	426
O-H	[O]CCC1CC(=O)N1 + [H] (hydrogen atom)	443
N-H	O=C1CC(CCO)[N]1 + [H] (hydrogen atom)	455

CS(=O)(=O)CC#N:

bond	radicals formed	bond dissociation enthalpy (kJ/mol)
C-S	C[S](=O)=O + [CH2]C#N	249
C-S	[CH3] (methyl radical) + N#CC[S](=O)=O	312
C-H	CS(=O)(=O)[CH]C#N + [H] (hydrogen atom)	402
C-H	[CH2]S(=O)(=O)CC#N + [H] (hydrogen atom)	439
C-C	[CH2]S(C)(=O)=O + [C]#N	493